**Conformers, computed (gas phase, atoms numbered as in the SMILES, hydrogens last, ±0.1 kcal/mol)**

CC(=O)OCNC(=O)c1cccc(Cl)c1:

conformer	shape	relative energy (kcal/mol)
1	C1-C2-O4-C5 180°; C2-O4-C5-N6 -67°; O4-C5-N6-C7 -86°; C5-N6-C7-O8 -7°; N6-C7-C9-C10 20°	0.00
2	C1-C2-O4-C5 180°; C2-O4-C5-N6 -67°; O4-C5-N6-C7 -93°; C5-N6-C7-O8 -8°; N6-C7-C9-C10 157°	0.07
3	C1-C2-O4-C5 -178°; C2-O4-C5-N6 -67°; O4-C5-N6-C7 -98°; C5-N6-C7-O8 -6°; N6-C7-C9-C10 -26°	0.07
4	C1-C2-O4-C5 -178°; C2-O4-C5-N6 177°; O4-C5-N6-C7 -83°; C5-N6-C7-O8 -6°; N6-C7-C9-C10 -159°	2.88

CCCC(=O)Cc1ccc(F)cc1:

conformer	shape	relative energy (kcal/mol)
1	C1-C2-C3-C4 -69°; C2-C3-C4-O5 -20°; C3-C4-C6-C7 -79°; C4-C6-C7-C8 116°	0.00
2	C1-C2-C3-C4 179°; C2-C3-C4-O5 -8°; C3-C4-C6-C7 -83°; C4-C6-C7-C8 113°	0.37
3	C1-C2-C3-C4 179°; C2-C3-C4-O5 -6°; C3-C4-C6-C7 -82°; C4-C6-C7-C8 -63°	0.39
4	C1-C2-C3-C4 70°; C2-C3-C4-O5 14°; C3-C4-C6-C7 -62°; C4-C6-C7-C8 -68°	0.64
5	C1-C2-C3-C4 176°; C2-C3-C4-O5 -62°; C3-C4-C6-C7 -68°; C4-C6-C7-C8 109°	0.97

CS(=O)(=O)[C@](N)(O)CCF:

conformer	shape	relative energy (kcal/mol)
1	C1-S2-C5-N6 -47°; S2-C5-N6-H14 172°; S2-C5-O7-H16 49°; S2-C5-C8-C9 167°; C5-C8-C9-F10 66°; hydrogen bond O7-H···O4 2.28 Å	0.00
2	C1-S2-C5-N6 166°; S2-C5-N6-H14 -57°; S2-C5-O7-H16 -167°; S2-C5-C8-C9 -176°; C5-C8-C9-F10 -62°	0.77
3	C1-S2-C5-N6 73°; S2-C5-N6-H14 43°; S2-C5-O7-H16 -146°; S2-C5-C8-C9 179°; C5-C8-C9-F10 -64°	0.99
4	C1-S2-C5-N6 -178°; S2-C5-N6-H14 -55°; S2-C5-O7-H16 52°; S2-C5-C8-C9 -180°; C5-C8-C9-F10 -177°	1.00
5	C1-S2-C5-N6 54°; S2-C5-N6-H14 -67°; S2-C5-O7-H16 -53°; S2-C5-C8-C9 179°; C5-C8-C9-F10 -172°	2.81

C[S@](=O)C[C@H](F)c1ccco1:

conformer	shape	relative energy (kcal/mol)
1	C1-S2-C4-C5 71°; S2-C4-C5-F6 -79°; C4-C5-C7-C8 -134°	0.00
2	C1-S2-C4-C5 172°; S2-C4-C5-F6 -174°; C4-C5-C7-C8 -131°	0.13
3	C1-S2-C4-C5 70°; S2-C4-C5-F6 -81°; C4-C5-C7-C8 118°	1.16
4	C1-S2-C4-C5 -88°; S2-C4-C5-F6 -168°; C4-C5-C7-C8 -126°	1.59

C=C(C)C(=O)CC(=O)CC(=O)O:

conformer	shape	relative energy (kcal/mol)
1	C1-C2-C4-O5 -177°; C2-C4-C6-C7 171°; C4-C6-C7-O8 133°; C6-C7-C9-C10 -36°; C7-C9-C10-O11 10°	0.00
2	C1-C2-C4-O5 -168°; C2-C4-C6-C7 -89°; C4-C6-C7-O8 106°; C6-C7-C9-C10 -74°; C7-C9-C10-O11 8°	0.05
3	C1-C2-C4-O5 176°; C2-C4-C6-C7 92°; C4-C6-C7-O8 -125°; C6-C7-C9-C10 -91°; C7-C9-C10-O11 5°	0.54
4	C1-C2-C4-O5 -179°; C2-C4-C6-C7 178°; C4-C6-C7-O8 112°; C6-C7-C9-C10 -149°; C7-C9-C10-O11 152°; hydrogen bond O12-H···O8 1.78 Å	0.82

COC(=O)[C@]1([N+](=O)[O-])CCOC1:

conformer	shape	relative energy (kcal/mol)
1	C1-O2-C3-O4 4°; O2-C3-C5-N6 54°; C3-C5-N6-O7 -138°	0.00
2	C1-O2-C3-O4 -5°; O2-C3-C5-N6 -59°; C3-C5-N6-O7 -35°	0.63
3	C1-O2-C3-O4 1°; O2-C3-C5-N6 -147°; C3-C5-N6-O7 61°	1.48
4	C1-O2-C3-O4 -1°; O2-C3-C5-N6 -128°; C3-C5-N6-O7 -134°	1.55